Enthalpies of isomers of C6H12N4 (calculated, isolated molecules, 298.15 K, machine-learned potential, ±0.02 eV):

isomer: relative enthalpy (eV)
N#CN1CCN(CN)CC1: 0.000
[N-]=[N+]=N[C@H]1CCC[C@@H]1CN: 0.683